## Computed conformers (isolated molecules, atoms numbered as in the SMILES, hydrogens last, from a machine-learned potential, ±0.004 eV)

### C=CC[C@H]1CC[C@H](C)C1

conformer: shape | energy above the lowest (eV)
- 1: C1-C2-C3-C4 -117°; C2-C3-C4-C5 63° | 0.000
- 2: C1-C2-C3-C4 118°; C2-C3-C4-C5 177° | 0.001
- 3: C1-C2-C3-C4 -118°; C2-C3-C4-C5 65° | 0.007
- 4: C1-C2-C3-C4 116°; C2-C3-C4-C5 63° | 0.010
- 5: C1-C2-C3-C4 119°; C2-C3-C4-C5 -179° | 0.016

### CC(=O)C/C=C(/C)c1ccc(F)cc1

- 1: C1-C2-C4-C5 -165°; C2-C4-C5-C6 -102°; C5-C6-C8-C9 -123° | 0.000
- 2: C1-C2-C4-C5 176°; C2-C4-C5-C6 101°; C5-C6-C8-C9 -60° | 0.005
- 3: C1-C2-C4-C5 -74°; C2-C4-C5-C6 -108°; C5-C6-C8-C9 -131° | 0.013
- 4: C1-C2-C4-C5 -84°; C2-C4-C5-C6 110°; C5-C6-C8-C9 -119° | 0.021
- 5: C1-C2-C4-C5 -172°; C2-C4-C5-C6 121°; C5-C6-C8-C9 80° | 0.042

### CC(=O)C/C=C(\C)c1ccc(F)cc1

- 1: C1-C2-C4-C5 69°; C2-C4-C5-C6 80°; C5-C6-C8-C9 34° | 0.000
- 2: C1-C2-C4-C5 -65°; C2-C4-C5-C6 -78°; C5-C6-C8-C9 -32° | 0.001
- 3: C1-C2-C4-C5 62°; C2-C4-C5-C6 81°; C5-C6-C8-C9 -147° | 0.002
- 4: C1-C2-C4-C5 -171°; C2-C4-C5-C6 149°; C5-C6-C8-C9 -150° | 0.003
- 5: C1-C2-C4-C5 177°; C2-C4-C5-C6 133°; C5-C6-C8-C9 34° | 0.007

### CC(=O)NC[C@](O)(C#N)C(N)=O

- 1: C1-C2-N4-C5 -177°; C2-N4-C5-C6 -68°; N4-C5-C6-O7 79°; C5-C6-O7-H19 -32°; C5-C6-C10-N11 -127°; hydrogen bond O7-H···O3 1.73 Å | 0.000
- 2: C1-C2-N4-C5 173°; C2-N4-C5-C6 77°; N4-C5-C6-O7 -72°; C5-C6-O7-H19 16°; C5-C6-C10-N11 -138°; hydrogen bond O7-H···O3 1.76 Å | 0.007
- 3: C1-C2-N4-C5 -177°; C2-N4-C5-C6 -109°; N4-C5-C6-O7 -65°; C5-C6-O7-H19 148°; C5-C6-C10-N11 39°; hydrogen bond O7-H···O12 1.97 Å; hydrogen bond N11-H···O3 1.99 Å | 0.028
- 4: C1-C2-N4-C5 -171°; C2-N4-C5-C6 76°; N4-C5-C6-O7 120°; C5-C6-O7-H19 133°; C5-C6-C10-N11 53°; hydrogen bond O7-H···O12 1.88 Å; hydrogen bond N11-H···O3 1.83 Å | 0.029

### C#CC[C@H](CO)CC(=O)O

- 1: C2-C3-C4-C5 -180°; C3-C4-C5-O6 -71°; C4-C5-O6-H17 -81°; C3-C4-C7-C8 171°; C4-C7-C8-O9 -82°; hydrogen bond O6-H···O9 2.14 Å | 0.000
- 2: C2-C3-C4-C5 67°; C3-C4-C5-O6 -172°; C4-C5-O6-H17 -48°; C3-C4-C7-C8 -157°; C4-C7-C8-O9 12°; hydrogen bond O6-H···O9 2.23 Å | 0.029
- 3: C2-C3-C4-C5 64°; C3-C4-C5-O6 173°; C4-C5-O6-H17 175°; C3-C4-C7-C8 -68°; C4-C7-C8-O9 -9° | 0.033
- 4: C2-C3-C4-C5 -61°; C3-C4-C5-O6 -63°; C4-C5-O6-H17 176°; C3-C4-C7-C8 -169°; C4-C7-C8-O9 9° | 0.044
- 5: C2-C3-C4-C5 64°; C3-C4-C5-O6 -174°; C4-C5-O6-H17 84°; C3-C4-C7-C8 78°; C4-C7-C8-O9 59°; hydrogen bond O6-H···O9 2.08 Å | 0.058

### CC#CC/N=C/CO

- 1: C3-C4-N5-C6 -118°; N5-C6-C7-O8 1°; C6-C7-O8-H17 -3°; hydrogen bond O8-H···N5 2.04 Å | 0.000
- 2: C3-C4-N5-C6 -118°; N5-C6-C7-O8 1°; C6-C7-O8-H17 -3°; hydrogen bond O8-H···N5 2.04 Å | 0.000
- 3: C3-C4-N5-C6 -118°; N5-C6-C7-O8 -122°; C6-C7-O8-H17 65° | 0.136
- 4: C3-C4-N5-C6 -115°; N5-C6-C7-O8 126°; C6-C7-O8-H17 -68° | 0.141
- 5: C3-C4-N5-C6 -114°; N5-C6-C7-O8 126°; C6-C7-O8-H17 -68° | 0.141